**Torsional energies, computed (gas phase, the rest relaxed at each angle, atoms numbered as in the SMILES, hydrogens last, machine-learned potential, ±0.4 kJ/mol)**

C=C[C@@H](C)O:

C1-C2-C3-C4 angle (degrees),torsional energy (kJ/mol)
0,1
30,5
60,10
90,7
120,4
150,7
180,10
210,2
240,0
270,8
300,13
330,6

O=C1CC[C@@H]1CCl:

C4-C5-C6-Cl7 angle (degrees),torsional energy (kJ/mol)
0,14
30,10
60,1
90,3
120,12
150,11
180,7
210,17
240,27
270,17
300,2
330,4

O=C=NCBr:

C2-N3-C4-Br5 angle (degrees),torsional energy (kJ/mol)
0,0
30,0
60,0
90,2
120,6
150,9
180,10
210,9
240,6
270,2
300,0
330,0

CS(=O)(=O)C=S:

C1-S2-C5-S6 angle (degrees),torsional energy (kJ/mol)
0,0
30,3
60,10
90,13
120,12
150,14
180,17
210,14
240,12
270,13
300,10
330,3

FC(F)/C=C/Br:

F1-C2-C4-C5 angle (degrees),torsional energy (kJ/mol)
0,2
30,4
60,9
90,4
120,0
150,4
180,9
210,4
240,0
270,4
300,9
330,4